Computed bond dissociation enthalpy by substituent (isolated molecules, 298.15 K, ±2 kJ/mol):

{"substituent": "dimethylamino", "molecule": "CN(C)c1ccnc(O)c1", "product": "CN(C)c1[c]cnc(O)c1 + [H]", "bond_dissociation_enthalpy_kj_per_mol": 474.3}
{"substituent": "vinyl", "molecule": "C=Cc1ccnc(O)c1", "product": "C=Cc1[c]cnc(O)c1 + [H]", "bond_dissociation_enthalpy_kj_per_mol": 478.1}
{"substituent": "acetyl", "molecule": "CC(=O)c1ccnc(O)c1", "product": "CC(=O)c1[c]cnc(O)c1 + [H]", "bond_dissociation_enthalpy_kj_per_mol": 478.7}
{"substituent": "phenyl", "molecule": "Oc1cc(-c2ccccc2)ccn1", "product": "Oc1cc(-c2ccccc2)[c]cn1 + [H]", "bond_dissociation_enthalpy_kj_per_mol": 479.3}
{"substituent": "aminomethyl", "molecule": "NCc1ccnc(O)c1", "product": "NCc1[c]cnc(O)c1 + [H]", "bond_dissociation_enthalpy_kj_per_mol": 479.3}
{"substituent": "methyl", "molecule": "Cc1ccnc(O)c1", "product": "Cc1[c]cnc(O)c1 + [H]", "bond_dissociation_enthalpy_kj_per_mol": 479.8}
{"substituent": "hydroxymethyl", "molecule": "OCc1ccnc(O)c1", "product": "OCc1[c]cnc(O)c1 + [H]", "bond_dissociation_enthalpy_kj_per_mol": 480.7}
{"substituent": "acetoxy", "molecule": "CC(=O)Oc1ccnc(O)c1", "product": "CC(=O)Oc1[c]cnc(O)c1 + [H]", "bond_dissociation_enthalpy_kj_per_mol": 482.1}
{"substituent": "methoxy", "molecule": "COc1ccnc(O)c1", "product": "COc1[c]cnc(O)c1 + [H]", "bond_dissociation_enthalpy_kj_per_mol": 482.1}
{"substituent": "ethynyl", "molecule": "C#Cc1ccnc(O)c1", "product": "C#Cc1[c]cnc(O)c1 + [H]", "bond_dissociation_enthalpy_kj_per_mol": 485.4}
{"substituent": "carboxy", "molecule": "O=C(O)c1ccnc(O)c1", "product": "O=C(O)c1[c]cnc(O)c1 + [H]", "bond_dissociation_enthalpy_kj_per_mol": 485.9}
{"substituent": "bromo", "molecule": "Oc1cc(Br)ccn1", "product": "Oc1cc(Br)[c]cn1 + [H]", "bond_dissociation_enthalpy_kj_per_mol": 485.9}